**Reaction enthalpies from bond strengths (calculated, isolated molecules, 298.15 K, bond dissociation enthalpies in kcal/mol, ±0.5 kcal/mol)**

COC(=O)C(C)CCC(C)(C)C + Cl -> COC(=O)C(C)CC(Cl)C(C)(C)C + [H][H]; broken C-H in COC(=O)C(C)CCC(C)(C)C 98.9, Cl-H in Cl 103.0; formed C-Cl in COC(=O)C(C)CC(Cl)C(C)(C)C 83.0, H-H in [H][H] 104.1; ΔH 201.9 - 187.1 = 14.8 kcal/mol

CSCC(=O)OCCN + Br -> NCCOC(=O)CBr + CS; broken C-S in CSCC(=O)OCCN 69.0, Br-H in Br 87.2; formed C-Br in NCCOC(=O)CBr 63.3, S-H in CS 86.1; ΔH 156.2 - 149.4 = 6.8 kcal/mol